## Proton affinities, calculated (isolated molecules, 298.15 K, from a machine-learned potential, ±0.6 kcal/mol)

### CC(=O)CCCCCC(=O)O

| ion formed | atom | proton affinity (kcal/mol) |
| --- | --- | --- |
| CC(=O)CCCCCC(O)=[OH+] | O | 215.0 |
| CC(=[OH+])CCCCCC(=O)O | O | 211.5 |

### CC(=O)Nc1cnccc1-c1ccccc1

| ion formed | atom | proton affinity (kcal/mol) |
| --- | --- | --- |
| CC(=O)Nc1c[nH+]ccc1-c1ccccc1 | N | 233.5 |
| CC(=[OH+])Nc1cnccc1-c1ccccc1 | O | 214.4 |

### CCc1cc(C)cc(C(=NO)C(Oc2cn[nH]c2)SC)c1NO

| ion formed | atom | proton affinity (kcal/mol) |
| --- | --- | --- |
| CCc1cc(C)cc(C(=NO)C(Oc2cn[nH]c2)SC)c1[NH2+]O | N | 231.1 |
| CCc1cc(C)cc(C(=[NH+]O)C(Oc2cn[nH]c2)SC)c1NO | N | 226.9 |
| CCc1cc(C)cc(C(=NO)C(Oc2c[nH][nH+]c2)SC)c1NO | N | 225.7 |
| CCc1cc(C)cc(C(=NO)C([OH+]c2cn[nH]c2)SC)c1NO | O | 209.3 |

### CCC(N)CCC(=O)O

| ion formed | atom | proton affinity (kcal/mol) |
| --- | --- | --- |
| CCC([NH3+])CCC(=O)O | N | 232.0 |